# Geometry, computed (isolated molecules, Å, at the energy minimum)

## CC(=O)CCSC(=O)Cc1ccc(N)cc1, C12H15NO2S

31
CC(=O)CCSC(=O)Cc1ccc(N)cc1 C12H15NO2S
H -3.597 1.555 2.043
S 1.597 -0.126 -2.357
C -1.176 -1.849 0.564
H -1.829 0.192 -2.046
C 0.865 2.043 1.163
O 1.891 -2.207 -0.760
H -1.936 -1.596 2.551
C 3.082 0.297 -1.415
H 3.541 1.118 -1.959
H 1.346 1.813 2.114
H 3.641 0.946 0.556
C -2.596 0.444 -0.067
N -3.422 0.578 2.210
C 1.858 1.957 0.038
C -1.912 -1.200 1.544
C 1.159 -1.627 -1.526
H 0.092 1.287 1.000
C -1.140 -1.370 -0.745
H 3.743 -0.565 -1.418
C -1.856 -0.212 -1.042
H -3.125 0.414 3.157
H -3.150 1.339 -0.322
O 1.968 2.825 -0.800
C -2.632 -0.041 1.241
H 2.240 -0.106 0.528
H 0.414 3.030 1.193
C -0.275 -2.044 -1.783
C 2.727 0.713 0.001
H -0.328 -3.128 -1.698
H -0.581 -1.744 -2.786
H -0.613 -2.737 0.820

Rotational constants (GHz): 0.654, 0.364, 0.282

## CC(=O)CSC(=O)CC(=O)O, C6H8O4S

19
CC(=O)CSC(=O)CC(=O)O C6H8O4S
C 0.225 -0.140 -1.002
H -0.519 -0.404 3.037
C -1.626 0.798 0.662
H 1.938 0.421 -2.068
S -1.081 1.022 -1.029
H 1.518 -2.048 -0.871
O 0.465 -0.838 -0.033
H -1.909 -0.241 0.822
H -2.518 1.415 0.784
O 1.697 -1.826 -3.855
C -0.796 0.650 3.068
H 0.522 0.275 -3.102
C 1.530 -1.561 -2.699
C 1.046 -0.180 -2.266
H -0.172 1.170 3.788
H -1.844 0.705 3.363
O 0.312 1.982 1.427
O 1.803 -2.429 -1.722
C -0.590 1.230 1.697

Rotational constants (GHz): 2.111, 0.483, 0.434

## CC(=O)CSC(=O)CC(C)=O, C7H10O3S

21
CC(=O)CSC(=O)CC(C)=O C7H10O3S
H -2.095 -0.531 -2.232
S 1.416 -0.320 -1.269
H 0.441 2.853 1.438
O -1.523 -3.298 -1.489
H 1.668 1.979 -0.669
H 3.011 0.969 -0.123
H 0.995 2.112 2.959
C 1.924 1.029 -0.205
H -2.127 -2.766 0.911
C 1.329 0.953 1.198
H -2.463 -1.056 0.503
H 2.160 2.836 1.813
O 0.980 -0.090 1.694
C -0.315 0.046 -1.257
O -0.770 1.013 -0.693
C -1.152 -1.000 -1.946
C -1.478 -2.183 -1.027
H -0.828 -1.546 0.897
C 1.233 2.271 1.912
H -0.655 -1.395 -2.829
C -1.751 -1.877 0.416

Rotational constants (GHz): 1.670, 0.609, 0.548

## CC(=O)CSC(=O)CCC(=O)O, C7H10O4S

22
CC(=O)CSC(=O)CCC(=O)O C7H10O4S
H 0.193 2.766 -2.923
H -1.264 -1.927 -1.328
C 0.878 -0.137 0.743
C -2.016 -1.462 -0.690
O 1.014 2.653 -2.429
H 2.563 1.200 -0.937
H 2.398 2.801 -0.243
C -2.055 -2.168 0.635
H 0.801 1.868 1.488
H 2.381 1.096 1.563
S -0.283 -0.565 2.008
C 1.885 1.851 -0.387
O -3.050 -2.706 1.065
H -1.720 -0.420 -0.563
H 0.059 -2.579 0.833
C -0.766 -2.208 1.442
O 1.173 -0.866 -0.173
C 0.680 2.092 -1.254
C 1.495 1.231 0.941
H -2.995 -1.518 -1.156
O -0.456 1.827 -0.954
H -0.916 -2.831 2.319

Rotational constants (GHz): 1.447, 0.466, 0.394